Conformers (computed, isolated molecules, atoms numbered as in the SMILES, hydrogens last, machine-learned potential, ±0.004 eV):

C=C(C)COCOCC(C)C

conformer  shape                                                                                      relative energy (eV)
1          C1-C2-C4-O5 124°; C2-C4-O5-C6 -68°; C4-O5-C6-O7 -64°; O5-C6-O7-C8 -66°; C6-O7-C8-C9 -180°  0.000
2          C1-C2-C4-O5 123°; C2-C4-O5-C6 -71°; C4-O5-C6-O7 -66°; O5-C6-O7-C8 -66°; C6-O7-C8-C9 -176°  0.008
3          C1-C2-C4-O5 0°; C2-C4-O5-C6 179°; C4-O5-C6-O7 66°; O5-C6-O7-C8 67°; C6-O7-C8-C9 179°       0.025
4          C1-C2-C4-O5 -1°; C2-C4-O5-C6 -179°; C4-O5-C6-O7 -66°; O5-C6-O7-C8 -67°; C6-O7-C8-C9 178°   0.030
5          C1-C2-C4-O5 122°; C2-C4-O5-C6 -71°; C4-O5-C6-O7 -66°; O5-C6-O7-C8 -71°; C6-O7-C8-C9 -88°   0.049

Cc1nc(/N=N/c2nc(C(=O)OCP(C)C)ns2)cnc1CCO

conformer  shape                                                                                                                                relative energy (eV)
1          N3-C4-N5-N6 -3°; N5-N6-C7-N8 179°; N8-C9-C10-O11 163°; C9-C10-O12-C13 176°; C10-O12-C13-P14 -103°; hydrogen bond O24-H···N20 2.15 Å  0.000
2          N3-C4-N5-N6 171°; N5-N6-C7-N8 -179°; N8-C9-C10-O11 5°; C9-C10-O12-C13 -176°; C10-O12-C13-P14 91°; hydrogen bond O24-H···N20 2.16 Å   0.054
3          N3-C4-N5-N6 7°; N5-N6-C7-N8 19°; N8-C9-C10-O11 -154°; C9-C10-O12-C13 -174°; C10-O12-C13-P14 103°; hydrogen bond O24-H···N20 2.14 Å   0.120
4          N3-C4-N5-N6 8°; N5-N6-C7-N8 -178°; N8-C9-C10-O11 9°; C9-C10-O12-C13 -176°; C10-O12-C13-P14 91°                                       0.228
5          N3-C4-N5-N6 -159°; N5-N6-C7-N8 19°; N8-C9-C10-O11 179°; C9-C10-O12-C13 180°; C10-O12-C13-P14 -180°                                   0.268

Cc1nc(/N=N\c2nc(C(=O)OCP(C)C)ns2)cnc1CCO

conformer  shape                                                                                                                                relative energy (eV)
1          N3-C4-N5-N6 47°; N5-N6-C7-N8 51°; N8-C9-C10-O11 -17°; C9-C10-O12-C13 174°; C10-O12-C13-P14 -152°; hydrogen bond O24-H···O11 1.95 Å   0.000
2          N3-C4-N5-N6 45°; N5-N6-C7-N8 51°; N8-C9-C10-O11 163°; C9-C10-O12-C13 180°; C10-O12-C13-P14 162°; hydrogen bond O24-H···N20 2.15 Å    0.024
3          N3-C4-N5-N6 -40°; N5-N6-C7-N8 -53°; N8-C9-C10-O11 167°; C9-C10-O12-C13 169°; C10-O12-C13-P14 -96°; hydrogen bond O24-H···N20 2.19 Å  0.106
4          N3-C4-N5-N6 43°; N5-N6-C7-N8 57°; N8-C9-C10-O11 -177°; C9-C10-O12-C13 179°; C10-O12-C13-P14 180°                                     0.133
5          N3-C4-N5-N6 48°; N5-N6-C7-N8 48°; N8-C9-C10-O11 -23°; C9-C10-O12-C13 177°; C10-O12-C13-P14 -177°                                     0.217

C#CCCN(C=O)CC=O

conformer  shape                                                                                      relative energy (eV)
1          C2-C3-C4-N5 61°; C3-C4-N5-C6 -106°; C4-N5-C6-O7 180°; C4-N5-C8-C9 70°; N5-C8-C9-O10 0°     0.000
2          C2-C3-C4-N5 59°; C3-C4-N5-C6 -104°; C4-N5-C6-O7 174°; C4-N5-C8-C9 -87°; N5-C8-C9-O10 143°  0.004
3          C2-C3-C4-N5 180°; C3-C4-N5-C6 104°; C4-N5-C6-O7 -177°; C4-N5-C8-C9 97°; N5-C8-C9-O10 -9°   0.013
4          C2-C3-C4-N5 177°; C3-C4-N5-C6 113°; C4-N5-C6-O7 173°; C4-N5-C8-C9 -77°; N5-C8-C9-O10 2°    0.022
5          C2-C3-C4-N5 -76°; C3-C4-N5-C6 -99°; C4-N5-C6-O7 -5°; C4-N5-C8-C9 -92°; N5-C8-C9-O10 -15°   0.034

CN/C(=N/O)[C@@](C)(Oc1ccco1)[C@@H]1CCC[C@H](Cl)C1

conformer  shape                                                                                                                                        relative energy (eV)
1          C1-N2-C3-N4 -11°; C3-N4-O5-H25 178°; N2-C3-C6-C7 -155°; C3-C6-O8-C9 -84°; C6-O8-C9-C10 -119°; C6 on C14 equatorial; Cl19 on C18 equatorial   0.000
2          C1-N2-C3-N4 -13°; C3-N4-O5-H25 -179°; N2-C3-C6-C7 -151°; C3-C6-O8-C9 -84°; C6-O8-C9-C10 -121°; C6 on C14 equatorial; Cl19 on C18 equatorial  0.046
3          C1-N2-C3-N4 12°; C3-N4-O5-H25 -177°; N2-C3-C6-C7 -88°; C3-C6-O8-C9 81°; C6-O8-C9-C10 124°; C6 on C14 equatorial; Cl19 on C18 equatorial      0.087
4          C1-N2-C3-N4 9°; C3-N4-O5-H25 176°; N2-C3-C6-C7 12°; C3-C6-O8-C9 -36°; C6-O8-C9-C10 137°; C6 on C14 equatorial; Cl19 on C18 equatorial        0.112
5          C1-N2-C3-N4 -8°; C3-N4-O5-H25 -179°; N2-C3-C6-C7 116°; C3-C6-O8-C9 39°; C6-O8-C9-C10 -134°; C6 on C14 equatorial; Cl19 on C18 equatorial     0.222

CN/C(=N\O)[C@@](C)(Oc1ccco1)[C@@H]1CCC[C@@H](Cl)C1

conformer  shape                                                                                                                                  relative energy (eV)
1          C1-N2-C3-N4 -33°; C3-N4-O5-H25 -180°; N2-C3-C6-C7 -168°; C3-C6-O8-C9 -61°; C6-O8-C9-C10 15°; C6 on C14 equatorial; Cl19 on C18 axial   0.000
2          C1-N2-C3-N4 33°; C3-N4-O5-H25 178°; N2-C3-C6-C7 -139°; C3-C6-O8-C9 -84°; C6-O8-C9-C10 80°; C6 on C14 axial; Cl19 on C18 equatorial     0.143
3          C1-N2-C3-N4 35°; C3-N4-O5-H25 177°; N2-C3-C6-C7 -28°; C3-C6-O8-C9 -38°; C6-O8-C9-C10 105°; C6 on C14 equatorial; Cl19 on C18 axial     0.194
4          C1-N2-C3-N4 -29°; C3-N4-O5-H25 178°; N2-C3-C6-C7 -147°; C3-C6-O8-C9 -164°; C6-O8-C9-C10 105°; C6 on C14 axial; Cl19 on C18 equatorial  0.209
5          C1-N2-C3-N4 173°; C3-N4-O5-H25 -178°; N2-C3-C6-C7 -168°; C3-C6-O8-C9 -62°; C6-O8-C9-C10 28°                                            0.220